Calculated positions (Å), a relaxed molecule. Atoms in the order of the SMILES, hydrogens last

21
C7H12O2
C 1.211 2.126 2.612
C 0.182 1.329 2.329
C -0.215 0.943 0.939
C -0.222 -0.578 0.767
O -1.100 -1.163 1.692
C -0.613 -0.987 -0.644
O -1.567 -1.720 -0.804
C 0.211 -0.467 -1.793
C -0.031 -1.225 -3.087
H 1.822 2.557 1.830
H 1.467 2.371 3.632
H -0.414 0.906 3.127
H 0.470 1.399 0.222
H -1.225 1.304 0.724
H 0.796 -0.951 0.938
H -1.710 -1.697 1.165
H -0.041 0.590 -1.913
H 1.263 -0.488 -1.500
H 0.579 -0.812 -3.887
H 0.217 -2.277 -2.970
H -1.076 -1.164 -3.378

Bonds of each atom but hydrogen, with their lengths:
C1: C2 1.332, H10 1.082, H11 1.080
C2: C1 1.332, C3 1.496, H12 1.082
C3: C2 1.496, C4 1.531, H13 1.091, H14 1.094
C4: C3 1.531, O5 1.403, C6 1.520, H15 1.098
O5: C4 1.403, H16 0.967
C6: C4 1.520, O7 1.214, C8 1.507
O7: C6 1.214
C8: C6 1.507, C9 1.519, H17 1.093, H18 1.092
C9: C8 1.519, H19 1.088, H20 1.087, H21 1.086

Double bonds: C1=C2, C6=O7

SMILES: C=CC[C@@H](O)C(=O)CC